Conformers (computed, isolated molecules, atoms numbered as in the SMILES, hydrogens last, from a machine-learned potential, ±0.1 kcal/mol)

O=C1C[C@@H]([N+](=O)[O-])CN1Cc1ccccc1

conformer: shape | relative energy (kcal/mol)
1: C3-C4-N5-O6 -157°; C8-N9-C10-C11 61°; N9-C10-C11-C12 48° | 0.00
2: C3-C4-N5-O6 17°; C8-N9-C10-C11 -61°; N9-C10-C11-C12 111° | 0.25
3: C3-C4-N5-O6 -129°; C8-N9-C10-C11 66°; N9-C10-C11-C12 -104° | 0.54
4: C3-C4-N5-O6 163°; C8-N9-C10-C11 64°; N9-C10-C11-C12 72° | 0.80

O=C1C[C@@H](c2ccccc2)CN1

1: C3-C4-C5-C6 58° | 0.00
2: C3-C4-C5-C6 -121° | 0.59
3: C3-C4-C5-C6 152° | 0.79

O=C1C[C@@H](c2ccccc2)CN1C(F)(F)F

1: C3-C4-C5-C6 -123°; C11-N12-C13-F14 -34° | 0.00
2: C3-C4-C5-C6 150°; C11-N12-C13-F14 84° | 0.87

O=C1C[C@@H](c2ccccc2)CN1CO

1: C3-C4-C5-C6 57°; C11-N12-C13-O14 84°; N12-C13-O14-H27 71° | 0.00
2: C3-C4-C5-C6 -133°; C11-N12-C13-O14 -87°; N12-C13-O14-H27 -70° | 0.51
3: C3-C4-C5-C6 -36°; C11-N12-C13-O14 82°; N12-C13-O14-H27 71° | 0.89
4: C3-C4-C5-C6 57°; C11-N12-C13-O14 -103°; N12-C13-O14-H27 -68° | 0.96
5: C3-C4-C5-C6 152°; C11-N12-C13-O14 -85°; N12-C13-O14-H27 -72° | 1.71

O=C1C[C@@H](c2ccccc2)CN1S

1: C3-C4-C5-C6 162°; C11-N12-S13-H24 88° | 0.00
2: C3-C4-C5-C6 58°; C11-N12-S13-H24 147° | 0.54
3: C3-C4-C5-C6 72°; C11-N12-S13-H24 -161° | 0.89

O=C1CCCN1Cc1ccccc1

1: C5-N6-C7-C8 -65°; N6-C7-C8-C9 108° | 0.00
2: C5-N6-C7-C8 67°; N6-C7-C8-C9 74° | 0.03
3: C5-N6-C7-C8 67°; N6-C7-C8-C9 -123° | 0.33